## Computed proton affinities of C#CN(C(=O)c1nnccc1N(C)C)[Si](C)(C)C (gas phase, 298.15 K, machine-learned potential, ±3 kJ/mol)

{"ion_formed": "C#CN(C(=O)c1n[nH+]ccc1N(C)C)[Si](C)(C)C", "atom": "N", "proton_affinity_kj_per_mol": 1003}
{"ion_formed": "C#CN(C(=O)c1[nH+]nccc1N(C)C)[Si](C)(C)C", "atom": "N", "proton_affinity_kj_per_mol": 981}
{"ion_formed": "C#CN(C(=O)c1nnccc1[NH+](C)C)[Si](C)(C)C", "atom": "N", "proton_affinity_kj_per_mol": 939}
{"ion_formed": "C#CN(C(=[OH+])c1nnccc1N(C)C)[Si](C)(C)C", "atom": "O", "proton_affinity_kj_per_mol": 931}